A relaxed molecule: computed positions (Å); atoms in the order of the SMILES, hydrogens last

atom x y z
Cl1 1.143 2.708 0.349
C2 0.805 1.099 -0.259
C3 1.720 -0.025 0.101
C4 0.335 0.058 0.699
C5 -0.712 -0.906 0.265
C6 -1.924 -0.464 -0.422
O7 -0.849 -1.079 -1.146
H8 0.381 1.111 -1.251
H9 2.555 0.200 0.746
H10 1.891 -0.767 -0.665
H11 0.285 0.358 1.737
H12 -0.755 -1.835 0.822
H13 -2.826 -1.056 -0.362
H14 -2.051 0.595 -0.616

Bonds of each atom but hydrogen, with their lengths:
Cl1: C2 1.753
C2: Cl1 1.753, C3 1.493, C4 1.491, H8 1.079
C3: C2 1.493, C4 1.511, H9 1.079, H10 1.080
C4: C2 1.491, C3 1.511, C5 1.488, H11 1.082
C5: C4 1.488, C6 1.462, O7 1.428, H12 1.084
C6: C5 1.462, O7 1.435, H13 1.081, H14 1.084
O7: C5 1.428, C6 1.435

SMILES: Cl[C@H]1C[C@@H]1[C@H]1CO1